Computed reaction enthalpies from bond strengths (isolated molecules, 298.15 K, bond dissociation enthalpies in kJ/mol, machine-learned potential, ±2 kJ/mol):

C1COCCC2CCC2C1 + chloromethane (CCl) → methane (C) + ClC1CCOCCC2CCC12; broken H-C in C1COCCC2CCC2C1 405, C-Cl in chloromethane (CCl) 350; formed H-C in methane (C) 438, C-Cl in ClC1CCOCCC2CCC12 346; ΔH 755 - 784 = -29 kJ/mol

COc1cc(CN)nc([N+](=O)[O-])n1 + hydrogen chloride (Cl) → COc1cc(C(N)Cl)nc([N+](=O)[O-])n1 + hydrogen ([H][H]); broken C-H in COc1cc(CN)nc([N+](=O)[O-])n1 313, Cl-H in hydrogen chloride (Cl) 431; formed C-Cl in COc1cc(C(N)Cl)nc([N+](=O)[O-])n1 262, H-H in hydrogen ([H][H]) 435; ΔH 744 - 697 = 47 kJ/mol